Computed reaction enthalpies from bond strengths (gas phase, 298.15 K, bond dissociation enthalpies in kJ/mol, ±1.8 kJ/mol)

BrC1CCCN1 + O → OC1CCCN1 + Br
Broken: C-Br in BrC1CCCN1 290.7, O-H in O 496.4
Formed: C-O in OC1CCCN1 392.2, Br-H in Br 364.7
ΔH = 787.1 - 756.9 = 30.2 kJ/mol